Conformers, calculated (gas phase, atoms numbered as in the SMILES, hydrogens last, ±0.4 kJ/mol)

CO[C@H]1C[C@H]1/C=C\OC(F)(F)F:

conformer	shape	ΔE (kJ/mol)
1	C1-O2-C3-C4 -155°; C4-C5-C6-C7 -142°; C6-C7-O8-C9 -174°; C7-O8-C9-F10 -60°	0.00
2	C1-O2-C3-C4 -155°; C4-C5-C6-C7 -144°; C6-C7-O8-C9 -154°; C7-O8-C9-F10 -59°	0.17
3	C1-O2-C3-C4 82°; C4-C5-C6-C7 -137°; C6-C7-O8-C9 -164°; C7-O8-C9-F10 -60°	3.24
4	C1-O2-C3-C4 82°; C4-C5-C6-C7 -137°; C6-C7-O8-C9 166°; C7-O8-C9-F10 -60°	3.29

CO[C@H]1C[C@@H]1/C=C/OC(F)(F)F:

conformer	shape	ΔE (kJ/mol)
1	C1-O2-C3-C4 -153°; C4-C5-C6-C7 19°; C6-C7-O8-C9 165°; C7-O8-C9-F10 60°	0.00
2	C1-O2-C3-C4 -153°; C4-C5-C6-C7 20°; C6-C7-O8-C9 -177°; C7-O8-C9-F10 -60°	0.05
3	C1-O2-C3-C4 81°; C4-C5-C6-C7 24°; C6-C7-O8-C9 170°; C7-O8-C9-F10 -60°	0.80
4	C1-O2-C3-C4 -153°; C4-C5-C6-C7 -103°; C6-C7-O8-C9 175°; C7-O8-C9-F10 179°	2.85
5	C1-O2-C3-C4 82°; C4-C5-C6-C7 -102°; C6-C7-O8-C9 162°; C7-O8-C9-F10 60°	3.61

NC(=O)c1ncccc1C(F)F:

conformer	shape	ΔE (kJ/mol)
1	H13-N1-C2-O3 0°; N1-C2-C4-N5 -1°; C8-C9-C10-F11 96°	0.00
2	H13-N1-C2-O3 -180°; N1-C2-C4-N5 0°; C8-C9-C10-F11 -119°	26.71

18
NC(=O)c1ncccc1C(F)F conformer 1, 0.00 kJ/mol
N 1.9482 -2.1033 -0.5910
C 1.7300 -0.8438 -0.1698
O 2.6159 -0.0782 0.1701
C 0.2732 -0.4456 -0.1582
N -0.5780 -1.3902 -0.5750
C -1.8795 -1.1155 -0.5906
C -2.3954 0.1119 -0.1980
C -1.5134 1.0924 0.2244
C -0.1478 0.8237 0.2525
C 0.7919 1.8906 0.7593
F 1.0522 1.6711 2.0736
F 0.1721 3.1041 0.6872
H 2.8918 -2.4385 -0.6225
H 1.1678 -2.6757 -0.8568
H -2.5308 -1.9090 -0.9315
H -3.4594 0.2928 -0.2271
H -1.8693 2.0648 0.5284
H 1.7302 1.9484 0.2249

18
NC(=O)c1ncccc1C(F)F conformer 2, 26.71 kJ/mol
N -2.7518 0.5643 -0.8429
C -1.4370 0.8047 -1.0395
O -1.0024 1.5512 -1.8908
C -0.5365 0.0455 -0.0869
N -1.1786 -0.7344 0.7879
C -0.4771 -1.4459 1.6689
C 0.9063 -1.4173 1.7248
C 1.5734 -0.6083 0.8183
C 0.8646 0.1442 -0.1119
C 1.7034 0.9832 -1.0453
F 1.4451 2.3027 -0.9168
F 1.5362 0.6299 -2.3382
H -3.0389 -0.0653 -0.1169
H -3.4110 1.0314 -1.4350
H -1.0502 -2.0593 2.3509
H 1.4418 -2.0079 2.4526
H 2.6540 -0.5580 0.8291
H 2.7588 0.8391 -0.8083

CONC#Cc1nnc([Si](C)(C)C)c(/C(O)=N\c2nnon2)n1:

conformer	shape	ΔE (kJ/mol)
1	C1-O2-N3-C4 94°; N8-C9-Si10-C11 -94°; C9-C14-C15-O16 -55°; C14-C15-O16-H37 -179°; C15-N17-C18-N19 131°	0.00
2	C1-O2-N3-C4 -96°; N8-C9-Si10-C11 25°; C9-C14-C15-O16 -55°; C14-C15-O16-H37 -179°; C15-N17-C18-N19 -43°	0.53
3	C1-O2-N3-C4 -96°; N8-C9-Si10-C11 94°; C9-C14-C15-O16 56°; C14-C15-O16-H37 179°; C15-N17-C18-N19 -132°	0.66

C=CCNC(=O)c1cccc(S(C)(=O)=O)c1:

conformer	shape	ΔE (kJ/mol)
1	C1-C2-C3-N4 118°; C2-C3-N4-C5 151°; C3-N4-C5-O6 -4°; N4-C5-C7-C8 -157°; C10-C11-S12-C13 -85°	0.00
2	C1-C2-C3-N4 -120°; C2-C3-N4-C5 -138°; C3-N4-C5-O6 0°; N4-C5-C7-C8 177°; C10-C11-S12-C13 -82°	2.03
3	C1-C2-C3-N4 111°; C2-C3-N4-C5 -83°; C3-N4-C5-O6 -6°; N4-C5-C7-C8 -158°; C10-C11-S12-C13 -88°	2.82
4	C1-C2-C3-N4 -121°; C2-C3-N4-C5 -87°; C3-N4-C5-O6 -7°; N4-C5-C7-C8 25°; C10-C11-S12-C13 97°	2.90
5	C1-C2-C3-N4 -118°; C2-C3-N4-C5 -153°; C3-N4-C5-O6 4°; N4-C5-C7-C8 -27°; C10-C11-S12-C13 -102°	3.57

O=C(OC[N+](=O)[O-])[C@H](O)Br:

conformer	shape	ΔE (kJ/mol)
1	O1-C2-O3-C4 -2°; C2-O3-C4-N5 -80°; O3-C4-N5-O6 4°; O1-C2-C8-O9 20°; C2-C8-O9-H14 -30°; hydrogen bond O9-H···O1 2.21 Å	0.00
2	O1-C2-O3-C4 3°; C2-O3-C4-N5 78°; O3-C4-N5-O6 176°; O1-C2-C8-O9 20°; C2-C8-O9-H14 -33°	3.09
3	O1-C2-O3-C4 2°; C2-O3-C4-N5 80°; O3-C4-N5-O6 177°; O1-C2-C8-O9 -141°; C2-C8-O9-H14 -44°	8.47
4	O1-C2-O3-C4 -3°; C2-O3-C4-N5 -80°; O3-C4-N5-O6 -175°; O1-C2-C8-O9 -144°; C2-C8-O9-H14 -52°	10.94

14
O=C(OC[N+](=O)[O-])[C@H](O)Br conformer 1, 0.00 kJ/mol
O -1.0142 -0.1422 -1.0306
C -0.6634 0.0114 0.1048
O 0.5263 0.5202 0.4829
C 1.3836 0.8363 -0.5654
N 2.0759 -0.4034 -1.0827
O 1.7707 -1.4804 -0.6160
O 2.9019 -0.1855 -1.9502
C -1.5362 -0.3400 1.2856
O -2.5203 -1.2076 0.9332
Br -2.2444 1.4078 1.9097
H 0.8690 1.2614 -1.4207
H 2.1646 1.4824 -0.1860
H -0.9723 -0.7201 2.1283
H -2.7411 -1.0402 0.0071

14
O=C(OC[N+](=O)[O-])[C@H](O)Br conformer 2, 3.09 kJ/mol
O 0.7900 -1.1174 -0.5485
C -0.1140 -0.6967 0.1156
O -0.0962 0.4743 0.7866
C 1.0555 1.2362 0.6069
N 1.0327 1.9610 -0.7171
O 1.9818 2.7059 -0.8892
O 0.1134 1.7553 -1.4793
C -1.4080 -1.4487 0.3223
O -1.2567 -2.7749 0.0514
Br -2.7126 -0.5653 -0.8697
H 1.0749 2.0028 1.3705
H 1.9604 0.6375 0.5941
H -1.8102 -1.3123 1.3187
H -0.6109 -2.8577 -0.6625

14
O=C(OC[N+](=O)[O-])[C@H](O)Br conformer 3, 8.47 kJ/mol
O 0.8850 -0.1985 -1.5010
C 0.4664 -0.6160 -0.4651
O 0.1260 0.1686 0.5973
C 0.2504 1.5341 0.3758
N -0.9430 2.0655 -0.3837
O -0.9263 3.2707 -0.5568
O -1.7971 1.2849 -0.7477
C 0.2484 -2.0724 -0.1235
O -0.8738 -2.3233 0.6106
Br 1.9111 -2.6124 0.8094
H 0.2488 2.0404 1.3325
H 1.1165 1.7860 -0.2274
H 0.2318 -2.6645 -1.0289
H -0.9443 -1.6630 1.3084

14
O=C(OC[N+](=O)[O-])[C@H](O)Br conformer 4, 10.94 kJ/mol
O -1.3629 0.2785 1.0829
C -0.2363 -0.0584 0.8797
O 0.5136 0.3717 -0.1744
C -0.1540 1.2028 -1.0667
N -1.0060 0.4023 -2.0224
O -1.5364 1.0712 -2.8921
O -1.0979 -0.7949 -1.8588
C 0.5712 -0.9945 1.7528
O 1.9016 -0.6830 1.8438
Br 0.2622 -2.7881 1.0019
H -0.8365 1.8866 -0.5726
H 0.5802 1.7158 -1.6746
H 0.1421 -1.0181 2.7463
H 2.2591 -0.5921 0.9543